# Calculated tautomers (gas phase, 298.15 K, machine-learned potential, ±2 kJ/mol)

tautomer A: tautomer B | ΔH (A to B) (kJ/mol) | ΔG (A to B) (kJ/mol) | B at equilibrium (%)
Nc1ccc(C2C(=O)NC2Br)cc1: Nc1ccc(C2=C(O)NC2Br)cc1 | 109.2 | 108.9 | <1
Nc1ccc(C2C(=O)NC2Br)cc1: Nc1ccc(C2C(O)=NC2Br)cc1 | 65.4 | 66.3 | <1